# Conformers, calculated (gas phase, atoms numbered as in the SMILES, hydrogens last, from a machine-learned potential, ±0.4 kJ/mol)

## C[C@H]1N[C@H]1C(N)=O

conformer,shape,ΔE (kJ/mol)
1,N3-C4-C5-N6 -3°; C4-C5-N6-H14 -5°,0.0
2,N3-C4-C5-N6 -167°; C4-C5-N6-H14 -177°; hydrogen bond N3-H···O7 2.30 Å,4.2
3,N3-C4-C5-N6 -161°; C4-C5-N6-H14 -11°,22.0
4,N3-C4-C5-N6 -23°; C4-C5-N6-H14 -171°,22.5

## C[C@H]1N[C@@H]1C(N)=O

conformer,shape,ΔE (kJ/mol)
1,N3-C4-C5-N6 159°; C4-C5-N6-H14 -5°; hydrogen bond N3-H···O7 2.29 Å,0.0
2,N3-C4-C5-N6 -9°; C4-C5-N6-H14 176°,0.7

## CC(=O)OCC(=O)SCC(=O)O

conformer,shape,ΔE (kJ/mol)
1,C1-C2-O4-C5 176°; C2-O4-C5-C6 -69°; O4-C5-C6-O7 -16°; C5-C6-S8-C9 174°; C6-S8-C9-C10 -68°,0.0
2,C1-C2-O4-C5 180°; C2-O4-C5-C6 -82°; O4-C5-C6-O7 168°; C5-C6-S8-C9 -174°; C6-S8-C9-C10 -83°; hydrogen bond O12-H···O7 1.86 Å,1.4
3,C1-C2-O4-C5 177°; C2-O4-C5-C6 -70°; O4-C5-C6-O7 -12°; C5-C6-S8-C9 -177°; C6-S8-C9-C10 -82°; hydrogen bond O12-H···O7 1.83 Å,2.2
4,C1-C2-O4-C5 177°; C2-O4-C5-C6 -68°; O4-C5-C6-O7 -20°; C5-C6-S8-C9 167°; C6-S8-C9-C10 84°; hydrogen bond O12-H···O7 1.83 Å,2.6

## C=Cn1nnnc1[C@H](C)[C@](NC)(NC(=O)c1nnns1)[C@H](C)N

conformer,shape,ΔE (kJ/mol)
1,C1-C2-N3-N4 -18°; N6-C7-C8-C9 -132°; C7-C8-C10-N11 -174°; C8-C10-N11-C12 44°; C8-C10-N13-C14 -101°; hydrogen bond N23-H···O15 2.25 Å,0.0
2,C1-C2-N3-N4 -18°; N6-C7-C8-C9 -134°; C7-C8-C10-N11 178°; C8-C10-N11-C12 176°; C8-C10-N13-C14 -92°; hydrogen bond N23-H···O15 2.21 Å,3.5
3,C1-C2-N3-N4 -16°; N6-C7-C8-C9 55°; C7-C8-C10-N11 158°; C8-C10-N11-C12 172°; C8-C10-N13-C14 -76°; hydrogen bond N23-H···O15 2.11 Å,9.9
4,C1-C2-N3-N4 -13°; N6-C7-C8-C9 59°; C7-C8-C10-N11 -60°; C8-C10-N11-C12 85°; C8-C10-N13-C14 147°; hydrogen bond N11-H···O15 1.97 Å,14.7
5,C1-C2-N3-N4 -23°; N6-C7-C8-C9 80°; C7-C8-C10-N11 87°; C8-C10-N11-C12 -60°; C8-C10-N13-C14 -36°,17.2

## C=Cn1nnnc1[C@H](C)[C@@](NC)(NC(=O)c1nnns1)[C@H](C)N

conformer,shape,ΔE (kJ/mol)
1,C1-C2-N3-N4 -12°; N6-C7-C8-C9 48°; C7-C8-C10-N11 -56°; C8-C10-N11-C12 94°; C8-C10-N13-C14 179°,0.0
2,C1-C2-N3-N4 15°; N6-C7-C8-C9 -134°; C7-C8-C10-N11 -177°; C8-C10-N11-C12 164°; C8-C10-N13-C14 -62°,8.8
3,C1-C2-N3-N4 0°; N6-C7-C8-C9 55°; C7-C8-C10-N11 -53°; C8-C10-N11-C12 163°; C8-C10-N13-C14 159°; hydrogen bond N13-H···N6 2.05 Å; hydrogen bond N23-H···O15 2.17 Å,12.5
4,C1-C2-N3-N4 3°; N6-C7-C8-C9 -130°; C7-C8-C10-N11 68°; C8-C10-N11-C12 168°; C8-C10-N13-C14 156°; hydrogen bond N13-H···N17 2.22 Å,21.6
5,C1-C2-N3-N4 6°; N6-C7-C8-C9 38°; C7-C8-C10-N11 -63°; C8-C10-N11-C12 -84°; C8-C10-N13-C14 -85°; hydrogen bond N11-H···O15 2.16 Å; hydrogen bond N13-H···N17 2.22 Å,21.9

## C=Cn1nnnc1[C@H](C)[C@@](NC)(NC(=O)c1nnns1)[C@@H](C)N

conformer,shape,ΔE (kJ/mol)
1,C1-C2-N3-N4 -8°; N6-C7-C8-C9 53°; C7-C8-C10-N11 -145°; C8-C10-N11-C12 -57°; C8-C10-N13-C14 -68°; hydrogen bond N11-H···O15 2.09 Å; hydrogen bond N23-H···N6 2.13 Å,0.0
2,C1-C2-N3-N4 1°; N6-C7-C8-C9 94°; C7-C8-C10-N11 -48°; C8-C10-N11-C12 178°; C8-C10-N13-C14 88°; hydrogen bond N11-H···N6 2.22 Å; hydrogen bond N23-H···O15 2.16 Å,10.9
3,C1-C2-N3-N4 -144°; N6-C7-C8-C9 67°; C7-C8-C10-N11 67°; C8-C10-N11-C12 -177°; C8-C10-N13-C14 63°; hydrogen bond N11-H···N6 2.17 Å,12.8
4,C1-C2-N3-N4 -12°; N6-C7-C8-C9 -145°; C7-C8-C10-N11 -179°; C8-C10-N11-C12 151°; C8-C10-N13-C14 -57°; hydrogen bond N13-H···N23 2.05 Å,19.0
5,C1-C2-N3-N4 29°; N6-C7-C8-C9 -147°; C7-C8-C10-N11 -180°; C8-C10-N11-C12 61°; C8-C10-N13-C14 -167°; hydrogen bond N11-H···O15 2.25 Å; hydrogen bond N13-H···N6 2.09 Å,20.1